# Bonds broken and formed, calculated (gas phase, 298.15 K, bond dissociation enthalpies in kcal/mol, machine-learned potential, ±0.6 kcal/mol)

CN(C)c1cccc(NC(=O)CC(F)(F)F)c1 + methane (C) -> trimethylamine (CN(C)C) + O=C(CC(F)(F)F)Nc1ccccc1: ΔH 8.8 kcal/mol
  broken: N-C in CN(C)c1cccc(NC(=O)CC(F)(F)F)c1 95.6, C-H in methane (C) 104.7
  formed: N-C in trimethylamine (CN(C)C) 78.8, C-H in O=C(CC(F)(F)F)Nc1ccccc1 112.7

CN(C)c1cccc(NC(=O)CN)c1 + hydrogen chloride (Cl) -> CN(C)c1cccc(NC(=O)C(N)Cl)c1 + hydrogen ([H][H]): ΔH 13.5 kcal/mol
  broken: C-H in CN(C)c1cccc(NC(=O)CN)c1 85.5, Cl-H in hydrogen chloride (Cl) 103.0
  formed: C-Cl in CN(C)c1cccc(NC(=O)C(N)Cl)c1 70.9, H-H in hydrogen ([H][H]) 104.1